Heats of reaction (computed, isolated molecules, 298.15 K, machine-learned potential, ±0.8 kcal/mol):

reaction: type | ΔH (kcal/mol)
- COC(Br)c1ccccc1 + C -> COCBr + Cc1ccccc1: exchange of groups with methane | 5.8
- COC(Br)c1ccccc1 + ClCl -> ClCOC(Br)c1ccccc1 + Cl: chlorination of a saturated carbon | -30.5
- COC=Cc1cccc(C(=O)OC)c1 + Br -> COC(=O)c1cccc(CC(Br)OC)c1: addition of hydrogen bromide to the C=C bond | -16.0
- COC=Cc1cccc(C(=O)OC)c1 + Cl -> COCC(Cl)c1cccc(C(=O)OC)c1: addition of hydrogen chloride to the C=C bond | -8.1
- CC(c1ccccc1)C12CCCCC1OCNC2 + C -> CC12CCCCC1OCNC2 + CCc1ccccc1: exchange of groups with methane | 0.2
- CC(c1ccccc1)C12CCCCC1OCNC2 + C -> CCC12CCCCC1OCNC2 + Cc1ccccc1: exchange of groups with methane | -0.3